**Enthalpies of isomers, calculated (isolated molecules, 298.15 K, ±0.2 kcal/mol)**

**C17H28BrN5Si**

isomer: enthalpy above the lowest of these (kcal/mol)
C[Si](C)(C)[C@]12CCCC[C@H]1[C@H](/N=N/[C@@H]1Cc3nn[nH]c3[C@@H]1Br)CC2: 0.0
C[Si](C)(C)[C@]12CCCC[C@@H]1[C@H](/N=N/[C@H]1Cc3nn[nH]c3[C@@H]1Br)CC2: 1.7
C[Si](C)(C)[C@]12CCCC[C@@H]1[C@H](/N=N\[C@@H]1Cc3nn[nH]c3[C@H]1Br)CC2: 11.7

**C10H12O2S**

C#CC[C@H](O)[C@H](O)Cc1cccs1: 0.0
C#CC[C@H](O)[C@@H](O)Cc1cccs1: 0.3

**C7H12O2S**

C=C[C@H](CO)S/C=C/OC: 0.0
C=C[C@H](CO)S/C=C\OC: 0.3